# Conformers, computed (isolated molecules, atoms numbered as in the SMILES, hydrogens last, ±0.004 eV)

## CN(C)CC(=O)Br

| conformer | shape | energy above the lowest (eV) |
| --- | --- | --- |
| 1 | C1-N2-C4-C5 -66°; N2-C4-C5-O6 0° | 0.000 |
| 2 | C1-N2-C4-C5 -164°; N2-C4-C5-O6 -1° | 0.067 |
| 3 | C1-N2-C4-C5 62°; N2-C4-C5-O6 66° | 0.107 |
| 4 | C1-N2-C4-C5 -67°; N2-C4-C5-O6 133° | 0.114 |

## CN(C)CC(=O)C1CC1

| conformer | shape | energy above the lowest (eV) |
| --- | --- | --- |
| 1 | C1-N2-C4-C5 -67°; N2-C4-C5-O6 140°; C4-C5-C7-C8 -145° | 0.000 |
| 2 | C1-N2-C4-C5 -65°; N2-C4-C5-O6 0°; C4-C5-C7-C8 -147° | 0.049 |
| 3 | C1-N2-C4-C5 69°; N2-C4-C5-O6 0°; C4-C5-C7-C8 -147° | 0.060 |
| 4 | C1-N2-C4-C5 -62°; N2-C4-C5-O6 87°; C4-C5-C7-C8 -155° | 0.115 |